Distorted molecules: computed forces (hartree/bohr, ±0.00018) and positions (bohr); atoms in the order of the SMILES, hydrogens last

O=C(O)C[C@H](Br)Cc1ccc([N+](=O)[O-])cc1

Energy above the relaxed shape: 0.3689 hartree

26
forces, positions
O -0.0589 0.0333 -0.0163 -0.635 2.300 -6.199
C 0.0972 -0.1484 0.1440 -2.884 3.115 -6.047
O -0.6259 -0.0897 0.4506 -3.885 4.636 -7.452
C -0.0408 -0.0256 -0.0512 -4.368 2.124 -3.707
C 0.0659 0.0158 0.0175 -3.111 0.423 -1.965
Br -0.0084 -0.0012 0.0076 -5.395 -1.470 0.097
C -0.0698 0.0931 -0.0409 -1.235 1.919 -0.289
C 0.1589 -0.1065 0.1843 0.286 0.373 0.982
C 0.0135 -0.0470 -0.0697 2.588 -0.743 0.215
C -0.1482 0.0953 0.0730 4.306 -2.603 1.412
C 0.0071 0.0539 -0.0314 3.657 -2.960 3.995
N -0.1656 0.0539 0.0156 5.509 -4.143 5.467
O 0.2527 -0.1277 -0.1703 6.961 -5.186 4.458
O -0.0459 -0.0006 0.1875 4.984 -4.651 7.500
C -0.0214 0.0474 -0.0930 1.804 -1.685 5.364
C -0.0206 -0.0308 -0.0344 0.359 0.081 3.880
H 0.5883 0.1809 -0.5494 -2.926 4.881 -8.281
H -0.0152 0.0354 0.0199 -5.294 3.579 -2.785
H -0.0044 0.0218 -0.0326 -5.929 0.752 -4.031
H 0.0018 0.0008 -0.0019 -2.068 -1.024 -2.974
H -0.0058 -0.0192 -0.0077 -2.214 3.262 1.031
H -0.0115 -0.0148 -0.0197 -0.009 3.358 -1.205
H -0.0012 0.0083 0.0207 2.948 -0.701 -1.892
H 0.0701 -0.0371 -0.0415 5.724 -3.367 0.505
H 0.0015 -0.0056 0.0276 1.464 -1.816 7.293
H -0.0135 0.0145 0.0118 -1.194 0.915 4.821

NC[C@H](c1ccccc1)c1ccc([N+](=O)[O-])cc1

Energy above the relaxed shape: 0.0627 hartree

32
forces, positions
N -0.0127 0.0091 -0.0160 6.415 -0.808 1.162
C 0.0393 -0.0604 -0.0367 3.856 -0.166 2.221
C -0.0190 0.0320 -0.0208 1.899 -1.264 0.431
C -0.0658 0.0606 0.0910 2.026 0.217 -2.152
C 0.0211 -0.0502 0.0129 0.870 2.790 -2.263
C 0.0095 -0.0518 0.0420 0.964 4.138 -4.503
C 0.0440 -0.0579 -0.0316 2.041 3.032 -6.551
C -0.0132 0.0240 0.0177 3.129 0.526 -6.460
C 0.0301 -0.0421 -0.0811 3.055 -0.826 -4.133
C 0.0105 0.0059 0.0142 -0.756 -1.157 1.574
C -0.0382 -0.0353 -0.0488 -2.635 -2.566 0.450
C 0.0416 0.0175 -0.0019 -5.168 -2.574 1.378
C -0.0399 -0.0461 -0.0297 -5.593 -1.024 3.473
N 0.0416 0.0093 0.0195 -8.218 -1.023 4.444
O -0.0195 0.0007 -0.0008 -8.479 0.166 6.412
O -0.0224 -0.0044 -0.0060 -9.750 -2.298 3.358
C -0.0063 0.0575 0.0466 -3.732 0.120 4.777
C 0.0155 -0.0349 -0.0529 -1.348 0.195 3.855
H -0.0036 0.0027 0.0095 7.896 -0.231 2.211
H -0.0037 -0.0074 0.0108 6.641 0.124 -0.534
H 0.0010 -0.0109 0.0301 3.666 -1.199 3.901
H -0.0113 0.0508 0.0060 3.654 1.727 2.558
H 0.0103 0.0007 0.0051 2.204 -3.245 -0.035
H 0.0066 -0.0011 -0.0136 -0.039 3.491 -0.522
H -0.0235 0.0596 -0.0086 0.323 5.926 -4.422
H -0.0043 0.0097 -0.0100 2.323 3.997 -8.293
H -0.0071 0.0089 0.0002 4.096 -0.367 -8.045
H -0.0020 0.0255 -0.0007 3.698 -2.852 -4.063
H 0.0053 0.0324 0.0524 -2.409 -3.766 -1.492
H -0.0054 0.0026 0.0038 -6.576 -3.674 0.413
H 0.0042 -0.0230 -0.0196 -4.221 1.378 6.432
H 0.0171 0.0158 0.0169 0.113 1.184 4.728

C#C[C@H](C=O)/C=C\N(C)C

Energy above the relaxed shape: 0.0091 hartree

21
forces, positions
C 0.0001 0.0003 0.0004 -7.175 -2.507 1.836
C 0.0142 -0.0035 -0.0114 -4.980 -2.082 1.397
C -0.0433 0.0569 0.0937 -2.241 -1.664 0.864
C 0.0022 -0.0046 -0.0201 -0.795 -2.595 3.246
O 0.0024 -0.0007 0.0051 1.112 -3.822 3.035
C 0.0058 -0.0147 -0.0103 -1.765 1.227 0.863
C -0.0006 0.0019 0.0008 0.175 2.473 -0.225
N 0.0002 -0.0001 -0.0007 2.056 1.722 -1.847
C -0.0005 0.0002 0.0001 4.441 3.051 -1.631
C 0.0000 0.0004 0.0001 2.244 -0.868 -2.708
H 0.0002 0.0006 0.0007 -9.115 -2.884 2.183
H 0.0222 -0.0348 -0.0564 -1.649 -2.604 -0.661
H -0.0023 0.0022 -0.0029 -1.545 -2.048 5.111
H -0.0015 -0.0039 0.0004 -3.051 2.387 1.943
H 0.0005 0.0004 0.0005 0.259 4.483 0.157
H 0.0000 0.0000 -0.0001 5.469 2.914 -3.407
H 0.0002 -0.0001 -0.0001 4.082 5.037 -1.235
H 0.0001 -0.0001 0.0001 5.632 2.290 -0.120
H 0.0003 -0.0001 0.0000 2.640 -2.210 -1.186
H -0.0001 -0.0001 -0.0002 0.500 -1.409 -3.653
H -0.0001 -0.0001 0.0002 3.761 -0.973 -4.092

CC(C)(C)[C@H]1CC(=O)N([N+](=O)[O-])C1

Energy above the relaxed shape: 0.0154 hartree

27
forces, positions
C -0.0605 0.0050 -0.0051 0.590 3.384 -2.038
C 0.0131 -0.0078 0.0192 -0.947 0.894 -2.186
C -0.0175 0.0208 -0.0240 -3.733 1.405 -1.867
C -0.0536 -0.0058 -0.0212 -0.457 -0.355 -4.696
C -0.0020 -0.0088 -0.0090 -0.175 -0.988 -0.079
C 0.0003 -0.0026 0.0043 2.593 -1.764 -0.051
C -0.0289 0.0191 -0.0362 3.122 -2.609 2.677
O 0.0378 -0.0227 0.0206 4.901 -3.700 3.393
N -0.0010 0.0010 -0.0269 1.016 -1.767 4.077
N 0.0256 -0.0360 0.0266 1.042 -1.551 6.616
O -0.0288 0.0348 0.0140 -0.337 -0.012 7.503
O -0.0020 0.0050 -0.0127 2.383 -3.002 7.833
C 0.0126 0.0159 0.0108 -0.675 -0.145 2.596
H 0.0105 -0.0054 0.0147 -0.160 4.599 -3.599
H 0.0408 -0.0054 -0.0079 2.502 3.078 -2.274
H -0.0001 0.0020 -0.0040 0.279 4.325 -0.226
H -0.0007 0.0008 0.0044 -4.125 2.413 -0.126
H 0.0024 -0.0160 0.0169 -4.343 2.717 -3.448
H 0.0086 0.0061 -0.0013 -4.937 -0.301 -1.922
H 0.0353 -0.0086 -0.0019 1.436 -0.721 -5.084
H 0.0024 -0.0067 0.0096 -1.119 0.897 -6.253
H 0.0145 0.0193 0.0036 -1.587 -2.168 -4.895
H 0.0053 0.0049 -0.0055 -1.331 -2.716 -0.293
H 0.0006 -0.0034 0.0028 3.049 -3.248 -1.392
H -0.0006 0.0015 0.0035 3.864 -0.199 -0.486
H -0.0006 -0.0054 0.0008 -0.197 1.855 2.904
H -0.0133 -0.0016 0.0038 -2.572 -0.439 3.203

C=CC[C@H](F)C(=O)OC

Energy above the relaxed shape: 0.4200 hartree

18
forces, positions
C -0.1070 0.0845 0.4507 2.442 -3.941 -0.072
C 0.0202 -0.1571 -0.0486 2.516 -1.529 1.435
C -0.0152 0.0460 0.0785 3.434 0.674 -0.072
C -0.0773 -0.1842 -0.1360 1.454 2.772 0.613
F -0.0167 0.0433 0.1893 1.054 3.044 2.808
C 0.3506 0.0590 -0.3078 -1.483 1.820 -0.794
O -0.0133 0.0519 0.1210 -1.243 1.086 -3.406
O -0.0504 -0.0022 0.3148 -3.085 1.073 0.302
C -0.2510 -0.1789 -0.0476 -5.052 0.250 -0.445
H 0.0984 -0.0203 -0.3897 2.829 -4.080 -1.567
H 0.0043 0.0259 -0.0023 1.886 -5.790 0.817
H 0.0032 0.0392 -0.0414 2.342 -2.161 3.556
H 0.0092 -0.0057 0.0113 3.415 0.513 -2.138
H -0.0174 -0.0315 -0.0331 5.094 1.753 0.997
H 0.0396 0.1549 -0.0921 1.925 3.968 -0.568
H -0.0092 0.0286 0.0176 -4.723 -1.747 -1.344
H -0.0339 0.0289 -0.0437 -5.593 1.279 -1.979
H 0.0660 0.0177 -0.0412 -6.937 -0.079 1.124

C[S@](=O)/C=C\c1cccc(O)c1

Energy above the relaxed shape: 0.1206 hartree

22
forces, positions
C -0.0098 -0.1181 0.0346 -3.127 3.899 5.375
S 0.0321 -0.0256 0.0480 -1.478 1.449 3.638
O -0.0409 0.0261 -0.0426 0.569 0.357 5.539
C -0.0600 0.0217 0.1545 -0.048 3.507 1.469
C 0.0703 -0.0625 -0.2274 0.802 2.853 -0.547
C 0.0113 -0.1184 0.0614 0.839 0.440 -1.936
C -0.0024 0.1868 0.0672 0.449 -0.139 -4.504
C -0.0040 -0.1840 -0.0862 0.469 -2.316 -5.458
C 0.0082 0.1297 0.0519 0.832 -4.638 -4.051
C -0.0142 -0.0070 -0.0360 1.385 -4.317 -1.450
O 0.0043 -0.0448 -0.0189 1.850 -6.303 0.005
C -0.0051 0.1311 0.0107 1.349 -2.026 -0.396
H 0.0567 0.0575 0.0290 -1.889 5.020 6.214
H 0.0016 0.0209 -0.0249 -3.959 2.699 6.975
H -0.0502 0.0331 -0.0380 -4.397 4.634 4.181
H 0.0015 0.0437 0.0193 0.081 5.373 1.967
H -0.0004 0.0141 0.0150 1.542 4.166 -1.968
H 0.0018 -0.0140 -0.0045 0.077 1.591 -5.611
H 0.0044 0.0026 0.0327 0.133 -2.536 -7.577
H -0.0013 -0.0924 -0.0482 0.883 -6.391 -4.595
H 0.0013 0.0102 0.0250 1.909 -5.855 1.712
H -0.0052 -0.0105 -0.0226 1.820 -1.675 1.653

FC(F)(F)Oc1ccnc(-c2ccc(Cl)cc2)n1

Energy above the relaxed shape: 0.0570 hartree

24
forces, positions
F 0.0242 0.0153 -0.0046 -0.975 -0.487 6.783
C 0.0279 0.0013 -0.0078 -0.105 1.858 6.849
F -0.0980 0.0005 0.0294 3.022 1.838 5.955
F 0.0193 -0.0065 -0.0212 -0.250 2.687 9.199
O 0.0268 -0.0104 0.0100 -1.528 3.478 5.432
C 0.0009 -0.0022 -0.0113 -1.727 3.128 2.876
C 0.0001 0.0004 0.0030 -3.184 4.894 1.589
C 0.0010 -0.0022 -0.0016 -3.347 4.507 -0.985
N -0.0016 0.0027 0.0005 -2.202 2.587 -2.167
C 0.0013 -0.0019 0.0000 -0.864 1.020 -0.725
C -0.0001 0.0001 -0.0001 0.429 -1.120 -1.964
C 0.0001 0.0001 0.0004 1.839 -2.834 -0.539
C 0.0002 -0.0008 0.0004 3.065 -4.838 -1.702
C 0.0000 0.0003 -0.0001 2.871 -5.122 -4.304
Cl -0.0001 0.0000 0.0000 4.395 -7.616 -5.764
C 0.0002 -0.0003 0.0000 1.476 -3.436 -5.756
C -0.0002 0.0003 -0.0002 0.259 -1.438 -4.577
N -0.0018 0.0020 0.0034 -0.581 1.222 1.794
H 0.0000 0.0002 -0.0002 -4.099 6.439 2.549
H -0.0002 0.0003 -0.0001 -4.432 5.776 -2.163
H 0.0003 0.0003 0.0003 1.972 -2.583 1.481
H -0.0002 0.0005 -0.0002 4.160 -6.173 -0.613
H -0.0001 0.0000 0.0000 1.359 -3.693 -7.777
H 0.0000 0.0000 0.0000 -0.832 -0.105 -5.670